**Conformers of O=C/C=C/[C@H](C=O)C(F)(F)F (calculated, gas phase, atoms numbered as in the SMILES, hydrogens last, machine-learned potential, ±0.004 eV)**

{"conformer": "1", "shape": "O1-C2-C3-C4 -179°; C3-C4-C5-C6 -121°; C4-C5-C6-O7 6°; C4-C5-C8-F9 62°", "delta_e_ev": 0.000}
{"conformer": "2", "shape": "O1-C2-C3-C4 180°; C3-C4-C5-C6 -23°; C4-C5-C6-O7 101°; C4-C5-C8-F9 179°", "delta_e_ev": 0.035}
{"conformer": "3", "shape": "O1-C2-C3-C4 180°; C3-C4-C5-C6 121°; C4-C5-C6-O7 71°; C4-C5-C8-F9 -180°", "delta_e_ev": 0.045}
{"conformer": "4", "shape": "O1-C2-C3-C4 0°; C3-C4-C5-C6 -107°; C4-C5-C6-O7 107°; C4-C5-C8-F9 178°", "delta_e_ev": 0.083}